Calculated isomers of C10H17N3O2 (isolated molecules, 298.15 K, machine-learned potential, ±0.2 kcal/mol):

isomer: enthalpy above the lowest of these (kcal/mol)
CC(=O)C/C(=N/O)[C@@]12CC[C@H]1NCNC2: 17.4
CC(=O)C/C(=N\O)[C@@]12CC[C@H]1NCNC2: 10.3
CC(=O)C/C(=N/O)[C@@]12CC[C@@H]1NCNC2: 1.9
CC(=O)C/C(=N\O)[C@@]12CC[C@@H]1NCNC2: 0.0